# Calculated reaction enthalpies from bond strengths (isolated molecules, 298.15 K, bond dissociation enthalpies in kJ/mol, from a machine-learned potential, ±2 kJ/mol)

CC(CF)c1nnns1 + ClCl → CC(Cl)c1nnns1 + FCCl: ΔH -76.3 kJ/mol
  broken: C-C in CC(CF)c1nnns1 332.8, Cl-Cl in ClCl 242.0
  formed: C-Cl in CC(Cl)c1nnns1 296.0, C-Cl in FCCl 355.1

CC(CN)c1nn[nH]n1 + Cl → CC(c1nn[nH]n1)C(N)Cl + [H][H]: ΔH 35.4 kJ/mol
  broken: C-H in CC(CN)c1nn[nH]n1 385.1, Cl-H in Cl 431.1
  formed: C-Cl in CC(c1nn[nH]n1)C(N)Cl 345.4, H-H in [H][H] 435.4

CC(CO)C(C)c1ccncn1 + F → Fc1ccncn1 + CCC(C)CO: ΔH 51.5 kJ/mol
  broken: C-C in CC(CO)C(C)c1ccncn1 419.6, F-H in F 570.3
  formed: C-F in Fc1ccncn1 527.5, C-H in CCC(C)CO 410.9